## Torsional energies, computed (gas phase, the rest relaxed at each angle, atoms numbered as in the SMILES, hydrogens last, machine-learned potential, ±0.1 kcal/mol)

### C#CC/C=C/C[SiH3]

| C4-C5-C6-Si7 angle (degrees) | torsional energy (kcal/mol) |
| --- | --- |
| -120 | 0.2 |
| -60 | 1.4 |
| 0 | 1.3 |
| 60 | 1.4 |
| 120 | 0.2 |
| 180 | 3.1 |

### FC[C@@H](Br)C(F)F

| C2-C3-C5-F6 angle (degrees) | torsional energy (kcal/mol) |
| --- | --- |
| -120 | 7.9 |
| -60 | 2.0 |
| 0 | 4.4 |
| 60 | 0.0 |
| 120 | 5.4 |
| 180 | 3.5 |

### C=C[C@@H](O)[SiH3]

| C1-C2-C3-O4 angle (degrees) | torsional energy (kcal/mol) |
| --- | --- |
| -120 | 3.5 |
| -60 | 3.0 |
| 0 | 0.3 |
| 60 | 5.1 |
| 120 | 0.7 |
| 180 | 2.6 |

### C=CN(C)CF

| C2-N3-C5-F6 angle (degrees) | torsional energy (kcal/mol) |
| --- | --- |
| -120 | 2.1 |
| -60 | 0.8 |
| 0 | 9.3 |
| 60 | 0.8 |
| 120 | 2.1 |
| 180 | 5.6 |